**Geometry, calculated (isolated molecules, Å, at the energy minimum)**

49
C19H26N2O2
H 0.3708 -2.0107 2.1420
H -5.4361 -2.4108 -6.6379
H 0.8374 4.1553 1.5181
C -1.6900 -3.6955 -2.8318
C -1.7806 -2.3109 -2.5487
C 0.0903 -0.0802 -0.1740
C 1.7325 1.1159 2.9232
C 1.0443 2.0723 1.9485
C 3.2109 1.4789 3.0842
O 1.5139 1.8035 0.6254
C -2.6389 -1.4960 -3.2890
H -1.7807 0.1010 -1.2075
H 4.4915 3.1499 3.5503
H 3.6605 0.8205 3.8307
C 2.7882 3.8480 2.4137
C -3.2998 -3.4892 -4.5625
C -2.4327 -4.2971 -3.8286
H -0.3643 2.0249 -0.2004
C 0.5242 1.3838 -0.2867
H -0.1897 -2.3478 -1.3225
C -0.6384 -0.4218 1.1344
H 1.2355 1.2381 3.8940
H 0.8034 3.7593 3.2331
H -1.0165 -4.2941 -2.2320
C 0.2310 -0.9371 2.2932
H 0.9905 -0.6983 -0.2713
H -1.3692 -1.2014 0.9130
H 2.9749 3.1388 4.4351
H 3.2739 3.6888 1.4484
H -2.7299 -0.4356 -3.1168
H -0.0327 1.9076 1.9837
C -4.7018 -2.6350 -5.8848
H 2.1979 -0.4517 1.5606
C 1.6248 -0.3407 2.4835
N -1.0237 -1.8089 -1.4947
H -1.2222 0.4484 1.4398
H -0.3368 -0.8406 3.2225
C 1.3039 3.5354 2.2856
H 0.9552 1.5484 -1.2752
O -4.2835 -1.5758 -5.1272
C -0.8126 -0.3821 -1.3679
H -0.3868 0.0428 -2.2870
H 2.1414 -0.9474 3.2319
H -2.3474 -5.3544 -4.0308
C 3.4251 2.9397 3.4574
C -3.3754 -2.1369 -4.2726
N -4.1750 -3.7749 -5.6156
H 2.9264 4.8973 2.6775
H 3.7163 1.2764 2.1355

Structure: c1nc2ccc(NC[C@@H]3CCC[C@H]4CCCC[C@H]4OC3)cc2o1

25
C11H12N2
C 0.2161 0.1943 -0.0032
C 1.1252 0.0748 1.0521
H -2.5340 0.5331 -2.7437
H -0.4827 1.8924 -2.9201
H 0.0808 2.2354 -0.6044
C -0.8261 -0.7270 -0.0137
C -0.4741 1.0096 -2.2806
H -2.3058 1.3979 -1.2308
N 2.0909 -0.7719 2.9497
H 1.4261 1.3666 -1.3188
N 2.2517 0.8053 1.3697
H -2.8417 -0.9226 -0.6893
H -1.7522 -2.4082 0.9443
C 0.3722 1.2743 -1.0416
C -0.0091 -1.8234 2.0228
H -0.0971 -2.5849 2.7835
H -0.0299 0.1950 -2.8586
C 2.7741 0.2467 2.5066
H 3.6683 0.6376 2.9626
C -0.9226 -1.7142 0.9928
H 2.6187 1.5960 0.8747
C 1.0416 -0.9030 2.0499
C -1.8606 -0.7054 -1.1145
H -1.6434 -1.5146 -1.8188
C -1.8865 0.6162 -1.8705

Structure: c1nc2ccc3c(c2[nH]1)CCCC3

16
C7H5N3O
H 2.9020 -0.7871 0.6666
C -0.5001 -0.6624 0.3628
H -1.6692 1.4485 -1.9609
H -1.9957 2.2560 -0.3964
C 0.7783 -1.1305 0.7094
C -0.5810 0.5389 -0.2836
O -1.4135 -1.5908 0.7496
C -0.6368 -2.5766 1.3183
H -1.1758 -3.4243 1.7023
C 0.6423 1.1804 -0.4828
N 0.6282 -2.3794 1.3292
C -1.2719 1.6923 -0.9779
N 0.0804 2.3619 -1.0244
N 1.8712 0.7978 -0.2003
C 1.9246 -0.4024 0.4119
H 0.4171 2.6778 -1.9238

Structure: c1nc2cnc3c(c2o1)CN3